Isomers, calculated (isolated molecules, 298.15 K)

C9H8N6O2S2 (±0.8 kcal/mol):

isomer: ΔH relative to the lowest isomer listed (kcal/mol)
CNc1ncc(NS(=O)(=O)c2nncs2)cc1C#N: 0.0
C#CN(CO)c1nsnc1NC(=O)Nc1ccns1: 5.4

C11H16S (±0.2 kcal/mol):

C/C(=C\C(C)(C)C)c1cccs1: 0.0
C/C(=C/C(C)(C)C)c1cccs1: 0.3

C3H2ClN3O (±0.4 kcal/mol):

O=Cn1nncc1Cl: 0.0
[N-]=[N+]=NC(=O)/C=C/Cl: 10.9

C21H22N2O (±0.3 kcal/mol):

N[C@@]12CCC[C@H](C#Cc3cccc4ncccc34)[C@@H]1CC[C@@H]2C=O: 0.0
N[C@@]12CCC[C@@H](C#Cc3cccc4ncccc34)[C@@H]1CC[C@@H]2C=O: 0.4
N[C@@]12CCC[C@@H](C#Cc3cccc4ncccc34)[C@H]1CC[C@H]2C=O: 1.7
N[C@@]12CCC[C@@H](C#Cc3cccc4ncccc34)[C@H]1CC[C@@H]2C=O: 2.0

C7H13NO2 (±0.2 kcal/mol):

CC(C)(C)[N@@]1C[C@@H]1C(=O)O: 0.0
CC(C)(C)[N@@]1C[C@H]1C(=O)O: 7.1

C13H14Cl2N6O3 (±0.3 kcal/mol):

CC(=O)N[C@@H](Cl)c1nc(/N=N/c2cc(CCO)[nH]n2)c(O)cc1Cl: 0.0
CC(=O)N[C@@H](Cl)c1nc(/N=N\c2cc(CCO)[nH]n2)c(O)cc1Cl: 8.2

C5H7BO (±0.3 kcal/mol):

CBc1ccco1: 0.0
BCc1ccco1: 18.4
C#CBCC(C)=O: 26.6

C7H9NO2SSi (±0.5 kcal/mol):

O=C(C[SiH3])O/N=C\c1cccs1: 0.0
O=C(Cc1cccs1)O/N=C\[SiH3]: 8.4